Reaction energies (computed, gas phase, 298.15 K, from a machine-learned potential, ±4 kJ/mol):

reaction	heat of reaction (kJ/mol)
Nc1ccc(-c2ccccc2)nn1 + O[N+](=O)[O-] (nitric acid) -> Nc1ccc(-c2cccc([N+](=O)[O-])c2)nn1 + O (water)	-130
Nc1ccc(-c2ccccc2)nn1 + ClCl (chlorine) -> Nc1ccc(-c2ccccc2Cl)nn1 + Cl (hydrogen chloride)	-116
Nc1ccc(-c2ccccc2)nn1 + O[N+](=O)[O-] (nitric acid) -> Nc1nnc(-c2ccccc2)cc1[N+](=O)[O-] + O (water)	-120
Nc1ccc(-c2ccccc2)nn1 + ClCl (chlorine) -> Nc1nnc(-c2ccccc2)cc1Cl + Cl (hydrogen chloride)	-124